Electron affinities of radicals, calculated (gas phase, 298.15 K, ±3 kJ/mol)

{"radical": "O=C(O)[CH]C=CC=Cc1ccc(F)cc1", "anion": "O=C(O)[CH-]C=CC=Cc1ccc(F)cc1", "electron_affinity_kj_per_mol": 205.4}
{"radical": "[O]C(=O)CC=CC=Cc1ccc(F)cc1", "anion": "O=C([O-])CC=CC=Cc1ccc(F)cc1", "electron_affinity_kj_per_mol": 355.2}